Computed dissociation curves (isolated molecules, molecules kept rigid in the shapes that they have in contact, zero with the same shapes far apart, machine-learned potential, ±0.1 kcal/mol):

C/N=N/CCCl and benzene, c1ccccc1, Cl···C:

distance (Å): interaction energy (kcal/mol)
3.31: -2.5
3.51: -4.2
3.71: -4.7
3.91: -4.4
4.11: -3.9
4.41: -3.1
4.71: -2.3
5.21: -1.4
5.71: -0.9
6.71: -0.4
7.71: -0.2
9.71: -0.1

CS[C@@H](Br)CO and fluoromethane, CF, O···C:

2.87: -2.0
3.07: -4.0
3.27: -4.4
3.47: -4.2
3.67: -3.7
3.97: -2.9
4.27: -2.3
4.77: -1.5
5.27: -1.0
6.27: -0.5
7.27: -0.3
9.27: -0.1